Bonds broken and formed (computed, isolated molecules, 298.15 K, bond dissociation enthalpies in kcal/mol, from a machine-learned potential, ±0.5 kcal/mol):

CCNC(=O)CN(C)C + Cl -> CCl + CNC(=O)CN(C)C
Broken: C-C in CCNC(=O)CN(C)C 83.1, Cl-H in Cl 103.0
Formed: C-Cl in CCl 83.6, C-H in CNC(=O)CN(C)C 93.1
ΔH = 186.1 - 176.7 = 9.4 kcal/mol

CC(C)C(Cc1ccccc1)=NO + F -> CF + CCC(Cc1ccccc1)=NO
Broken: C-C in CC(C)C(Cc1ccccc1)=NO 75.7, F-H in F 136.3
Formed: C-F in CF 110.3, C-H in CCC(Cc1ccccc1)=NO 87.3
ΔH = 212.0 - 197.6 = 14.4 kcal/mol